Electron affinities of radicals, computed (isolated molecules, 298.15 K, ±0.8 kcal/mol)

radical,anion,electron affinity (kcal/mol)
C[N]C1NCCC1NOCOc1snc2c1C(S(C)(=O)=O)CC2,C[N-]C1NCCC1NOCOc1snc2c1C(S(C)(=O)=O)CC2,46.4
CNC1[N]CCC1NOCOc1snc2c1C(S(C)(=O)=O)CC2,CNC1[N-]CCC1NOCOc1snc2c1C(S(C)(=O)=O)CC2,35.2
CNC1NCCC1[N]OCOc1snc2c1C(S(C)(=O)=O)CC2,CNC1NCCC1[N-]OCOc1snc2c1C(S(C)(=O)=O)CC2,39.6
CNC1NCCC1NOCOc1snc2c1[C](S(C)(=O)=O)CC2,CNC1NCCC1NOCOc1snc2c1[C-](S(C)(=O)=O)CC2,56.5
[CH2]S(=O)(=O)C1CCc2nsc(OCONC3CCNC3NC)c21,[CH2-]S(=O)(=O)C1CCc2nsc(OCONC3CCNC3NC)c21,61.5
[CH2]C(=O)C1SC1NC,[CH2-]C(=O)C1SC1NC,52.1
C[N]C1c2c(cc(C(C)=O)c(C=O)c2OC)C1F,C[N-]C1c2c(cc(C(C)=O)c(C=O)c2OC)C1F,44.6
[CH2]C(=O)c1cc2c(c(OC)c1C=O)C(NC)C2F,[CH2-]C(=O)c1cc2c(c(OC)c1C=O)C(NC)C2F,57.8